Distorted molecules: calculated positions (Å) and forces (eV/Å, ±0.009); atoms in the order of the SMILES, hydrogens last

O=C(O)C[C@H]1C[C@@H]1c1cccs1:

Energy above the relaxed shape: 4.483 eV

O1: at (-2.049, -0.512, 1.591); force (-0.211, 0.269, -2.069)
C2: at (-2.627, -0.499, 0.502); force (-1.948, -0.740, 5.021)
O3: at (-4.020, -0.417, 0.524); force (0.192, 0.368, -0.052)
C4: at (-2.053, -0.685, -0.811); force (-1.028, -4.977, -0.143)
C5: at (-0.548, -0.789, -0.751); force (-6.189, -3.992, 1.839)
C6: at (0.008, -0.365, -1.972); force (5.819, -5.050, -7.533)
C7: at (0.069, 0.403, -0.876); force (5.590, 11.694, 5.313)
C8: at (1.488, 0.640, -0.034); force (-4.759, -1.278, 2.251)
C9: at (1.390, 0.378, 1.427); force (3.556, 0.683, -4.065)
C10: at (2.765, 0.572, 1.895); force (0.958, 1.870, -1.663)
C11: at (3.760, 1.135, 1.021); force (-9.376, -2.840, -1.689)
S12: at (2.871, 1.376, -0.624); force (1.303, -0.790, 1.866)
H13: at (-4.409, -0.269, 1.433); force (1.438, -0.307, -1.346)
H14: at (-2.492, 0.039, -1.376); force (-0.457, 2.368, -2.091)
H15: at (-2.625, -1.710, -1.336); force (1.722, 2.562, 1.686)
H16: at (-0.249, -1.547, -0.057); force (0.663, -0.361, -0.220)
H17: at (1.030, -0.938, -2.273); force (-2.262, 1.452, 0.673)
H18: at (-0.485, -0.136, -2.886); force (-0.925, 0.110, -0.138)
H19: at (-0.399, 1.487, -0.880); force (0.234, -2.514, 0.179)
H20: at (0.500, -0.023, 1.921); force (0.576, 0.155, -0.157)
H21: at (3.089, 0.562, 2.888); force (0.056, -0.565, 1.620)
H22: at (4.639, 1.536, 0.970); force (5.048, 1.883, 0.719)

Bond to hydrogen, length, relaxed length, force on H away from its neighbour:
O3–H13 1.000 0.965 -1.829
C4–H14 1.018 1.091 3.042
C4–H15 1.286 1.092 -3.497
C5–H16 1.070 1.080 0.298
C6–H17 1.210 1.081 -2.766
C6–H18 1.063 1.080 0.571
C7–H19 1.181 1.084 -2.401
C9–H20 1.094 1.080 -0.596
C10–H21 1.045 1.079 1.563
C11–H22 0.967 1.077 5.329

N#CCCOC(=O)CC(F)F:

Energy above the relaxed shape: 4.444 eV

N1: at (-0.043, -1.821, 3.330); force (-1.679, -12.275, 4.034)
C2: at (0.116, -0.807, 3.023); force (1.258, 13.410, -5.143)
C3: at (0.186, 0.570, 2.390); force (-1.290, -0.211, 1.388)
C4: at (1.202, 0.650, 1.315); force (-2.164, 1.220, -2.232)
O5: at (0.778, -0.259, 0.165); force (3.143, -0.185, 2.236)
C6: at (-0.155, 0.069, -0.659); force (-0.733, 13.833, 9.956)
O7: at (-0.761, 1.369, -0.361); force (2.579, -7.097, -2.625)
C8: at (-0.466, -0.830, -1.536); force (-0.290, -7.133, -7.048)
C9: at (-0.875, -0.108, -2.797); force (-2.964, 1.835, -0.725)
F10: at (0.179, 0.550, -3.369); force (-0.312, 0.359, 1.159)
F11: at (-1.217, -0.963, -3.722); force (-0.555, -2.517, -1.692)
H12: at (0.654, 1.194, 3.154); force (-0.578, 0.320, 0.238)
H13: at (-0.855, 0.979, 2.098); force (1.807, -0.883, 0.486)
H14: at (1.322, 1.699, 0.975); force (-0.800, -0.710, -0.355)
H15: at (2.139, 0.502, 1.766); force (1.481, -1.850, -0.380)
H16: at (-1.175, -1.599, -1.157); force (-0.072, 0.852, -0.423)
H17: at (0.481, -1.524, -1.798); force (-1.889, 1.695, 0.465)
H18: at (-1.898, 0.541, -2.741); force (3.060, -0.661, 0.660)

Bond to hydrogen, length, relaxed length, force on H away from its neighbour:
C3–H12 1.092 1.090 0.102
C3–H13 1.156 1.088 -2.062
C4–H14 1.109 1.087 -0.649
C4–H15 1.050 1.086 1.419
C8–H16 1.113 1.090 -0.687
C8–H17 1.203 1.086 -2.566
C9–H18 1.213 1.087 -2.904